Reaction enthalpies from bond strengths, computed (isolated molecules, 298.15 K, bond dissociation enthalpies in kJ/mol, ±2 kJ/mol)

NC(=O)C1C=CCC1 + Br -> NC(=O)C1C=CCC1Br + [H][H]: ΔH 48.9 kJ/mol
  broken: C-H in NC(=O)C1C=CCC1 405.7, Br-H in Br 364.7
  formed: C-Br in NC(=O)C1C=CCC1Br 286.1, H-H in [H][H] 435.4